Calculated heats of reaction (gas phase, 298.15 K, ±0.03 eV)

reaction: type | ΔH (eV) | ΔG (eV) | log10 K
FC(F)(F)N1CC1Cl + ClCl (chlorine) -> FC(F)(F)N1C(Cl)C1Cl + Cl (hydrogen chloride): chlorination of a saturated carbon | -1.102 | -1.077 | 18.2
FC(F)(F)N1CC1Cl + ClCl (chlorine) -> FC(F)(F)N1CC1(Cl)Cl + Cl (hydrogen chloride): chlorination of a saturated carbon | -0.934 | -0.898 | 15.2
Fc1ccccc1 (fluorobenzene) + O[N+](=O)[O-] (nitric acid) -> O=[N+]([O-])c1ccc(F)cc1 + O (water): nitration of the aromatic ring with nitric acid | -1.295 | -1.241 | 21.0
Fc1ccccc1 (fluorobenzene) + O[N+](=O)[O-] (nitric acid) -> O=[N+]([O-])c1ccccc1F + O (water): nitration of the aromatic ring with nitric acid | -1.005 | -0.968 | 16.4
CSCSSCBr + ClCl (chlorine) -> ClCSCSSCBr + Cl (hydrogen chloride): chlorination of a saturated carbon | -1.182 | -1.144 | 19.3
CSCSSCBr + N (ammonia) -> CSCSSCN + Br (hydrogen bromide): exchange of bromine for amino | 0.079 | 0.075 | -1.3
O=C(CF)NCS + C (methane) -> CCF + O=CNCS: exchange of groups with methane | 0.297 | 0.214 | -3.6
O=C(CF)NCS + ClCl (chlorine) -> O=C(NCS)C(F)Cl + Cl (hydrogen chloride): chlorination of a saturated carbon | -1.157 | -1.127 | 19.0
CC(=O)NC(C)C=O + ClCl (chlorine) -> CC(C=O)NC(=O)CCl + Cl (hydrogen chloride): chlorination of a saturated carbon | -1.142 | -1.097 | 18.5
CC(=O)NC(C)C=O + CN (methylamine) -> CN=CC(C)NC(C)=O + O (water): imine formation with methylamine | -0.262 | -0.201 | 3.4